## Reaction enthalpies from bond strengths, computed (isolated molecules, 298.15 K, bond dissociation enthalpies in kJ/mol, from a machine-learned potential, ±2 kJ/mol)

O=C(C=CC[N+](=O)[O-])CCl + S -> O=C(C=CS)CCl + C[N+](=O)[O-]; broken C-C in O=C(C=CC[N+](=O)[O-])CCl 419, S-H in S 380; formed C-S in O=C(C=CS)CCl 379, C-H in C[N+](=O)[O-] 423; ΔH 799 - 802 = -3 kJ/mol